Calculated reaction energies (gas phase, 298.15 K, ±0.6 kcal/mol)

reaction	type	ΔH (kcal/mol)	ΔG (kcal/mol)
C=C(S)C1CC1 + O = OCC(S)C1CC1	addition of water to the C=C bond	-7.6	3.8
O=C(CCl)c1cccc(F)c1 + NO = ON=C(CCl)c1cccc(F)c1 + O	oxime formation	-11.3	-9.7